# Proton affinities, computed (gas phase, 298.15 K, ±2 kJ/mol)

## COP(=O)(CCCCF)OC

ion formed,atom,proton affinity (kJ/mol)
COP(=[OH+])(CCCCF)OC,O,926.7
COP(=O)(CCCCF)[OH+]C,O,817.1

## COP(=O)(OC)OCCCCC#N

ion formed,atom,proton affinity (kJ/mol)
COP(=[OH+])(OC)OCCCCC#N,O,938.7
COP(=O)(OCCCCC#N)[OH+]C,O,829.8
COP(=O)(OC)OCCCCC#[NH+],N,827.8
COP(=O)(OC)[OH+]CCCCC#N,O,815.5

## COP(=O)(OC)OCCCCOC(C)=O

ion formed,atom,proton affinity (kJ/mol)
COP(=[OH+])(OC)OCCCCOC(C)=O,O,939.2

## COP(=O)(OC)OCCCCS

ion formed,atom,proton affinity (kJ/mol)
COP(=[OH+])(OC)OCCCCS,O,924.9
COP(=O)(OC)[OH+]CCCCS,O,840.5
COP(=O)(OCCCCS)[OH+]C,O,835.6
COP(=O)(OC)OCCCC[SH2+],S,813.7

## CP(C)(=O)CCCCC1CC1

ion formed,atom,proton affinity (kJ/mol)
CP(C)(=[OH+])CCCCC1CC1,O,942.0

## CS(=O)(=O)CCCCBr

ion formed,atom,proton affinity (kJ/mol)
CS(=O)(=[OH+])CCCCBr,O,835.3

## CS(=O)(=O)CCCCC(=O)O

ion formed,atom,proton affinity (kJ/mol)
CS(=O)(=O)CCCCC(O)=[OH+],O,893.7
CS(=O)(=[OH+])CCCCC(=O)O,O,864.8

## CS(=O)(=O)CCCCC(=O)OO

ion formed,atom,proton affinity (kJ/mol)
CS(=O)(=O)CCCCC(=[OH+])OO,O,875.7
CS(=O)(=[OH+])CCCCC(=O)OO,O,844.1